Conformers (computed, gas phase, atoms numbered as in the SMILES, hydrogens last, machine-learned potential, ±0.1 kcal/mol):

**OCBCc1ccc(F)cc1**

| conformer | shape | ΔE (kcal/mol) |
| --- | --- | --- |
| 1 | H12-O1-C2-B3 -176°; O1-C2-B3-C4 -4°; C2-B3-C4-C5 -93°; B3-C4-C5-C6 -93° | 0.00 |
| 2 | H12-O1-C2-B3 -179°; O1-C2-B3-C4 -6°; C2-B3-C4-C5 -91°; B3-C4-C5-C6 88° | 0.00 |
| 3 | H12-O1-C2-B3 -51°; O1-C2-B3-C4 -4°; C2-B3-C4-C5 -93°; B3-C4-C5-C6 81° | 1.41 |
| 4 | H12-O1-C2-B3 62°; O1-C2-B3-C4 1°; C2-B3-C4-C5 -83°; B3-C4-C5-C6 108° | 1.81 |
| 5 | H12-O1-C2-B3 -180°; O1-C2-B3-C4 -170°; C2-B3-C4-C5 100°; B3-C4-C5-C6 -94° | 2.61 |

**OCCBC1CCC1**

| conformer | shape | ΔE (kcal/mol) |
| --- | --- | --- |
| 1 | H9-O1-C2-C3 64°; O1-C2-C3-B4 58°; C2-C3-B4-C5 -133°; C3-B4-C5-C6 88° | 0.00 |
| 2 | H9-O1-C2-C3 180°; O1-C2-C3-B4 180°; C2-C3-B4-C5 173°; C3-B4-C5-C6 -93° | 0.03 |
| 3 | H9-O1-C2-C3 56°; O1-C2-C3-B4 176°; C2-C3-B4-C5 5°; C3-B4-C5-C6 -174° | 0.17 |
| 4 | H9-O1-C2-C3 57°; O1-C2-C3-B4 174°; C2-C3-B4-C5 169°; C3-B4-C5-C6 -93° | 0.34 |
| 5 | H9-O1-C2-C3 -65°; O1-C2-C3-B4 -62°; C2-C3-B4-C5 -19°; C3-B4-C5-C6 178° | 0.35 |

**OCCBCC1CCC1**

| conformer | shape | ΔE (kcal/mol) |
| --- | --- | --- |
| 1 | H10-O1-C2-C3 -177°; O1-C2-C3-B4 56°; C2-C3-B4-C5 -136°; C3-B4-C5-C6 10°; B4-C5-C6-C7 69° | 0.00 |
| 2 | H10-O1-C2-C3 179°; O1-C2-C3-B4 178°; C2-C3-B4-C5 178°; C3-B4-C5-C6 -9°; B4-C5-C6-C7 -176° | 0.16 |
| 3 | H10-O1-C2-C3 -178°; O1-C2-C3-B4 55°; C2-C3-B4-C5 -132°; C3-B4-C5-C6 -174°; B4-C5-C6-C7 -169° | 0.20 |
| 4 | H10-O1-C2-C3 -57°; O1-C2-C3-B4 -176°; C2-C3-B4-C5 -180°; C3-B4-C5-C6 9°; B4-C5-C6-C7 176° | 0.43 |
| 5 | H10-O1-C2-C3 -179°; O1-C2-C3-B4 -174°; C2-C3-B4-C5 -162°; C3-B4-C5-C6 -156°; B4-C5-C6-C7 -168° | 0.65 |

**OCCBCCl**

| conformer | shape | ΔE (kcal/mol) |
| --- | --- | --- |
| 1 | H7-O1-C2-C3 179°; O1-C2-C3-B4 -60°; C2-C3-B4-C5 156°; C3-B4-C5-Cl6 5° | 0.00 |
| 2 | H7-O1-C2-C3 177°; O1-C2-C3-B4 173°; C2-C3-B4-C5 151°; C3-B4-C5-Cl6 -94° | 0.37 |
| 3 | H7-O1-C2-C3 67°; O1-C2-C3-B4 -59°; C2-C3-B4-C5 -179°; C3-B4-C5-Cl6 1° | 0.53 |
| 4 | H7-O1-C2-C3 175°; O1-C2-C3-B4 59°; C2-C3-B4-C5 7°; C3-B4-C5-Cl6 162° | 0.97 |
| 5 | H7-O1-C2-C3 -179°; O1-C2-C3-B4 -179°; C2-C3-B4-C5 0°; C3-B4-C5-Cl6 -180° | 1.90 |

14
OCCBCCl conformer 1, 0.00 kcal/mol
O 1.8523 -1.0721 0.4512
C 1.5807 -0.3241 -0.7322
C 0.3935 0.5558 -0.4122
B -0.8805 -0.2388 -0.0072
C -2.0438 0.3385 0.8618
Cl -1.9276 2.0750 1.2829
H 2.5964 -1.6526 0.2857
H 2.4540 0.2699 -1.0126
H 1.3410 -0.9977 -1.5600
H 0.1120 1.1390 -1.3009
H 0.6562 1.2976 0.3442
H -1.0430 -1.3614 -0.3856
H -2.0797 -0.2190 1.8008
H -3.0115 0.1899 0.3840

14
OCCBCCl conformer 2, 0.37 kcal/mol
O 2.7542 -0.2142 -0.1722
C 1.4697 -0.6920 0.2137
C 0.4267 0.2306 -0.3726
B -1.0544 -0.2286 -0.2102
C -2.2120 0.8216 -0.1196
Cl -2.0978 0.7711 1.6979
H 3.4195 -0.7710 0.2343
H 1.3139 -1.7108 -0.1522
H 1.3822 -0.7090 1.3036
H 0.5852 0.2677 -1.4615
H 0.5880 1.2509 -0.0185
H -1.3495 -1.3822 -0.1472
H -2.0056 1.8437 -0.4171
H -3.2202 0.5221 -0.3784

14
OCCBCCl conformer 3, 0.53 kcal/mol
O 0.7812 -0.9292 -2.1671
C -0.4980 -0.9387 -1.5499
C -0.6152 0.1185 -0.4635
B 0.3992 0.0175 0.7055
C 0.4243 0.9939 1.9241
Cl -0.8396 2.2599 1.9380
H 1.4254 -1.2068 -1.5130
H -1.2073 -0.7518 -2.3535
H -0.7174 -1.9297 -1.1415
H -1.6279 0.1424 -0.0422
H -0.4933 1.1169 -0.9033
H 1.2478 -0.8301 0.7375
H 0.3315 0.4359 2.8570
H 1.3893 1.5014 1.9719

14
OCCBCCl conformer 4, 0.97 kcal/mol
O -1.3198 0.5802 1.1385
C 0.0004 1.0915 0.9744
C 0.9138 -0.0944 0.7577
B 0.6126 -1.0274 -0.4612
C -0.4788 -0.6777 -1.5235
Cl -0.3188 -1.5640 -3.0712
H -1.9057 1.3052 1.3602
H 0.0405 1.7681 0.1150
H 0.2996 1.6574 1.8596
H 0.9553 -0.7026 1.6663
H 1.9458 0.2552 0.6181
H 1.2330 -2.0381 -0.5744
H -1.4491 -0.9359 -1.0938
H -0.5289 0.3825 -1.7655